## Calculated bond dissociation enthalpy by substituent (isolated molecules, 298.15 K, ±0.5 kcal/mol)

substituent: molecule, product, bond dissociation enthalpy (kcal/mol)
amino: CC(C)CCN, [CH3] + C[CH]CCN, 87.6
fluoro: CC(C)CCF, [CH3] + C[CH]CCF, 87.6
ethyl: CCCCC(C)C, C[CH]CCCC + [CH3], 87.9
carboxy: CC(C)CCC(=O)O, [CH3] + C[CH]CCC(=O)O, 88.1
acetyl: CC(=O)CCC(C)C, C[CH]CCC(C)=O + [CH3], 88.2
methoxycarbonyl: COC(=O)CCC(C)C, C[CH]CCC(=O)OC + [CH3], 88.3
acetoxy: CC(=O)OCCC(C)C, C[CH]CCOC(C)=O + [CH3], 88.4
cyano: CC(C)CCC#N, [CH3] + C[CH]CCC#N, 88.6